## Reaction enthalpies from bond strengths, computed (isolated molecules, 298.15 K, bond dissociation enthalpies in kJ/mol, ±2 kJ/mol)

O=C1CC(C(=O)O)CN1 + N → NC(=O)O + O=C1CCCN1; broken C-C in O=C1CC(C(=O)O)CN1 374.1, N-H in N 448.6; formed C-N in NC(=O)O 435.2, C-H in O=C1CCCN1 410.2; ΔH 822.7 - 845.4 = -22.7 kJ/mol

CC(=O)NCCCCCC(F)(F)F + ClCl → FC(F)(F)CCCCl + CC(=O)NCCCl; broken C-C in CC(=O)NCCCCCC(F)(F)F 375.8, Cl-Cl in ClCl 242.0; formed C-Cl in FC(F)(F)CCCCl 354.8, C-Cl in CC(=O)NCCCl 361.5; ΔH 617.8 - 716.3 = -98.5 kJ/mol

CC(C)(O)CO + C → CC(C)(C)O + CO; broken C-C in CC(C)(O)CO 353.5, C-H in C 438.0; formed C-C in CC(C)(C)O 360.6, C-H in CO 401.6; ΔH 791.5 - 762.2 = 29.3 kJ/mol